**Bond lengths and angles, computed (gas phase, atoms numbered as in the SMILES, hydrogens last)**

O=C(CCCl)[C@@H](O)c1ccc(Cl)cc1:

bond: length (Å)
O1=C2: 1.212
C2-C3: 1.511
C3-C4: 1.513
C4-Cl5: 1.789
C2-C6: 1.523
C6-O7: 1.398
C6-C8: 1.512
C8:C9: 1.394
C9:C10: 1.388
C10:C11: 1.390
C11-Cl12: 1.730
C11:C13: 1.387
C13:C14: 1.391
C14:C8: 1.391

angle: value (degrees)
O1-C2-C3: 121.5
O1-C2-C6: 119.6
C3-C2-C6: 118.9
C2-C3-C4: 110.8
C3-C4-Cl5: 109.9
C2-C6-O7: 109.6
C2-C6-C8: 110.2
O7-C6-C8: 111.5
C6-C8-C9: 119.7
C6-C8-C14: 121.0
C9-C8-C14: 119.3
C8-C9-C10: 120.6
C9-C10-C11: 119.2
C10-C11-Cl12: 119.4

O/N=C/c1cocc1CF:

bond: length (Å)
O1-N2: 1.399
N2=C3: 1.279
C3-C4: 1.445
C4:C5: 1.361
C5:O6: 1.350
O6:C7: 1.364
C7:C8: 1.352
C8-C9: 1.487
C9-F10: 1.387
C8:C4: 1.441

angle: value (degrees)
O1-N2-C3: 110.3
N2-C3-C4: 119.8
C3-C4-C5: 125.6
C3-C4-C8: 128.6
C5-C4-C8: 105.7
C4-C5-O6: 110.9
C5-O6-C7: 106.6
O6-C7-C8: 111.0
C7-C8-C9: 126.5
C7-C8-C4: 105.7
C9-C8-C4: 127.7
C8-C9-F10: 109.1

O/N=C\c1cocc1CF:

bond: length (Å)
O1-N2: 1.399
N2=C3: 1.282
C3-C4: 1.451
C4:C5: 1.365
C5:O6: 1.356
O6:C7: 1.357
C7:C8: 1.352
C8-C9: 1.482
C9-F10: 1.393
C8:C4: 1.445

angle: value (degrees)
O1-N2-C3: 111.4
N2-C3-C4: 129.1
C3-C4-C5: 130.6
C3-C4-C8: 123.9
C5-C4-C8: 105.4
C4-C5-O6: 110.6
C5-O6-C7: 107.1
O6-C7-C8: 110.8
C7-C8-C9: 126.6
C7-C8-C4: 106.0
C9-C8-C4: 127.3
C8-C9-F10: 110.5

C=Cc1cccc(NC(=O)CS(C)(=O)=O)c1:

bond: length (Å)
C1=C2: 1.336
C2-C3: 1.469
C3:C4: 1.394
C4:C5: 1.391
C5:C6: 1.384
C6:C7: 1.399
C7-N8: 1.409
N8-C9: 1.356
C9=O10: 1.216
C9-C11: 1.526
C11-S12: 1.779
S12-C13: 1.763
S12=O14: 1.430
S12=O15: 1.440
C7:C16: 1.389
C16:C3: 1.400

angle: value (degrees)
C1-C2-C3: 126.4
C2-C3-C4: 118.9
C2-C3-C16: 121.7
C4-C3-C16: 119.4
C3-C4-C5: 120.5
C4-C5-C6: 120.2
C5-C6-C7: 119.7
C6-C7-N8: 116.4
C6-C7-C16: 120.4
N8-C7-C16: 123.2
C7-N8-C9: 128.1
N8-C9-O10: 126.0
N8-C9-C11: 114.3
O10-C9-C11: 119.7

N/C=C\C(=O)OCc1ccc(C(F)(F)F)cc1:

bond: length (Å)
N1-C2: 1.345
C2=C3: 1.358
C3-C4: 1.443
C4=O5: 1.223
C4-O6: 1.352
O6-C7: 1.437
C7-C8: 1.502
C8:C9: 1.394
C9:C10: 1.389
C10:C11: 1.390
C11-C12: 1.499
C12-F13: 1.337
C12-F14: 1.338
C12-F15: 1.342
C11:C16: 1.391
C16:C17: 1.388
C17:C8: 1.394

angle: value (degrees)
N1-C2-C3: 125.9
C2-C3-C4: 121.0
C3-C4-O5: 125.6
C3-C4-O6: 112.1
O5-C4-O6: 122.3
C4-O6-C7: 115.7
O6-C7-C8: 111.2
C7-C8-C9: 120.9
C7-C8-C17: 119.8
C9-C8-C17: 119.3
C8-C9-C10: 120.4
C9-C10-C11: 119.7
C10-C11-C12: 119.8
C10-C11-C16: 120.5

CC(=O)c1nnnn1C(C)(C)CCN:

bond: length (Å)
C1-C2: 1.498
C2=O3: 1.212
C2-C4: 1.491
C4:N5: 1.321
N5:N6: 1.344
N6:N7: 1.295
N7:N8: 1.343
N8-C9: 1.492
C9-C10: 1.526
C9-C11: 1.524
C9-C12: 1.534
C12-C13: 1.524
C13-N14: 1.467
N8:C4: 1.352

angle: value (degrees)
C1-C2-O3: 123.2
C1-C2-C4: 114.7
O3-C2-C4: 122.1
C2-C4-N5: 121.0
C2-C4-N8: 130.4
N5-C4-N8: 108.6
C4-N5-N6: 106.3
N5-N6-N7: 110.4
N6-N7-N8: 107.7
N7-N8-C9: 119.6
N7-N8-C4: 107.0
C9-N8-C4: 133.3
N8-C9-C10: 108.2
N8-C9-C11: 108.3